# Computed enthalpies of isomers (gas phase, 298.15 K)

## C14H19N5O5 (±1.4 kJ/mol)

isomer	enthalpy above the lowest of these (kJ/mol)
CO[C@@H]1[C@@H](C)[C@@H](CCO)[C@H](OC(=O)c2cnncn2)N1[C@@H](O)C#N	13
CO[C@@H]1[C@H](C)[C@@H](CCO)[C@@H](OC(=O)c2cnncn2)N1[C@@H](O)C#N	5
CO[C@@H]1[C@H](C)[C@@H](CCO)[C@H](OC(=O)c2cnncn2)N1[C@H](O)C#N	3
CO[C@@H]1[C@H](C)[C@@H](CCO)[C@@H](OC(=O)c2cnncn2)N1[C@H](O)C#N	0

## C11H14NO3P (±1.1 kJ/mol)

isomer	enthalpy above the lowest of these (kJ/mol)
CP(C)/C=N/OC(=O)COc1ccccc1	3
CP(C)/C=N\OC(=O)COc1ccccc1	0

## C14H26F2N2O3S (±1.3 kJ/mol)

isomer	enthalpy above the lowest of these (kJ/mol)
NCS[C@@]12CCOC[C@@]1(CCO)[C@@](N)(C(F)F)CC[C@@H](O)C2	39
NCS[C@@]12CCOC[C@@]1(CCO)[C@](N)(C(F)F)CC[C@@H](O)C2	31
NCS[C@@]12CCOC[C@@]1(CCO)[C@@](N)(C(F)F)CC[C@H](O)C2	10
NCS[C@@]12CCOC[C@@]1(CCO)[C@](N)(C(F)F)CC[C@H](O)C2	0

## C7H11NO (±0.8 kJ/mol)

isomer	enthalpy above the lowest of these (kJ/mol)
O/C=C\C=N/C1CCC1	52
O/C=C/C=N\C1CCC1	47
O/C=C/C=N/C1CCC1	33
O/C=C\C=N\C1CCC1	0

## C14H24N2O (±3 kJ/mol)

isomer	enthalpy above the lowest of these (kJ/mol)
C=CCN(CC=O)[C@@H]1CCC[C@@H]2NCC[C@@H]2C1	184
C[C@@H](Cc1ncc(N(C)C)o1)CC1CCCC1	75
CCOc1nccc(C(C)(C)CC(C)(C)C)n1	0

## C12H14N2O2 (±3 kJ/mol)

isomer	enthalpy above the lowest of these (kJ/mol)
CCO[C@@]12CC[C@]1(/N=C/c1cccnc1)O2	320
OCC[C@@H]1OCC[C@H]1C#Cc1ccncn1	281
C=C(C(=O)NC(C)=O)c1c(C)cccc1N	0

## C11H24N2O (±1 kJ/mol)

isomer	enthalpy above the lowest of these (kJ/mol)
C[C@@H](O)C[C@H]1CCNCNC(C)(C)C1	6
C[C@@H](O)C[C@@H]1CCNCNC(C)(C)C1	0

## C6H12O3S (±0.8 kJ/mol)

isomer	enthalpy above the lowest of these (kJ/mol)
C[S@@](=O)/C=C\OCCCO	3
C[S@@](=O)/C=C/OCCCO	0